**Bond dissociation enthalpies, calculated (isolated molecules, 298.15 K, some bonds left out, ±1.9 kJ/mol)**

CC(C)C(=N)CCC#N:

bond: radicals formed, bond dissociation enthalpy (kJ/mol)
C-C: [CH2]CC(=N)C(C)C + [C]#N, 510
C-H: [CH2]C(C)C(=N)CCC#N + [H], 426
C-H: CC(C)C(=N)C[CH]C#N + [H], 391
N-H: CC(C)C(=[N])CCC#N + [H], 382
C-H: CC(C)C(=N)[CH]CC#N + [H], 380
C-C: CC(C)[C]=N + [CH2]CC#N, 374
C-H: C[C](C)C(=N)CCC#N + [H], 368
C-C: C[CH]C + N#CCC[C]=N, 362
C-C: [CH3] + C[CH]C(=N)CCC#N, 329
C-C: [CH2]C(=N)C(C)C + [CH2]C#N, 312

CC(C)CC(=N)C#N:

C-C: CC(C)C[C]=N + [C]#N, 480
C-H: [CH2]C(C)CC(=N)C#N + [H], 427
C-H: C[C](C)CC(=N)C#N + [H], 407
N-H: CC(C)CC(=[N])C#N + [H], 391
C-C: [CH2]C(C)C + N#C[C]=N, 379
C-C: [CH3] + C[CH]CC(=N)C#N, 372
C-H: CC(C)[CH]C(=N)C#N + [H], 372
C-C: C[CH]C + [CH2]C(=N)C#N, 331

CC(C)CC(=N)[N+](=O)[O-]:

C-H: [CH2]C(C)CC(=N)[N+](=O)[O-] + [H], 427
C-C: [CH2]C(C)C + N=[C][N+](=O)[O-], 418
N-H: CC(C)CC(=[N])[N+](=O)[O-] + [H], 414
C-H: C[C](C)CC(=N)[N+](=O)[O-] + [H], 405
C-H: CC(C)[CH]C(=N)[N+](=O)[O-] + [H], 372
C-C: [CH3] + C[CH]CC(=N)[N+](=O)[O-], 371
C-C: C[CH]C + [CH2]C(=N)[N+](=O)[O-], 332
C-N: CC(C)C[C]=N + O=[N+][O-], 249

CC(C)CC(=N)[Si](C)(C)C:

C-H: [CH2]C(C)CC(=N)[Si](C)(C)C + [H], 426
C-H: [CH2][Si](C)(C)C(=N)CC(C)C + [H], 422
C-H: C[C](C)CC(=N)[Si](C)(C)C + [H], 403
C-Si: CC(C)CC(=N)[Si](C)C + [CH3], 382
C-H: CC(C)[CH]C(=N)[Si](C)(C)C + [H], 373
C-C: [CH3] + C[CH]CC(=N)[Si](C)(C)C, 369
C-Si: CC(C)C[C]=N + C[Si](C)C, 350
N-H: CC(C)CC(=[N])[Si](C)(C)C + [H], 348
C-C: [CH2]C(C)C + C[Si](C)(C)[C]=N, 337
C-C: C[CH]C + [CH2]C(=N)[Si](C)(C)C, 326

CC(C)CC=N:

C-H: [CH2]C(C)CC=N + [H], 426
C-H: C[C](C)CC=N + [H], 405
C-H: CC(C)C[C]=N + [H], 398
N-H: CC(C)CC=[N] + [H], 374
C-C: [CH2]C(C)C + [CH]=N, 373
C-C: [CH3] + C[CH]CC=N, 370
C-H: CC(C)[CH]C=N + [H], 369
C-C: C[CH]C + [CH2]C=N, 324

CCC(=N)C(N)=O:

C-N: CCC(=N)[C]=O + [NH2], 432
C-H: [CH2]CC(=N)C(N)=O + [H], 426
C-C: [CH2]C + N=[C]C(N)=O, 394
N-H: CCC(=[N])C(N)=O + [H], 386
C-H: C[CH]C(=N)C(N)=O + [H], 371
C-C: CC[C]=N + N[C]=O, 365
C-C: [CH3] + [CH2]C(=N)C(N)=O, 337

CCC(C)=N:

C-H: [CH2]CC(C)=N + [H], 426
C-H: [CH2]C(=N)CC + [H], 391
N-H: CCC(C)=[N] + [H], 378
C-H: C[CH]C(C)=N + [H], 375
C-C: CC[C]=N + [CH3], 371
C-C: [CH2]C + C[C]=N, 367
C-C: [CH3] + [CH2]C(C)=N, 340

CCCC(=N)CC#N:

C-C: [CH2]C(=N)CCC + [C]#N, 465
C-H: [CH2]CCC(=N)CC#N + [H], 424
C-H: C[CH]CC(=N)CC#N + [H], 413
N-H: CCCC(=[N])CC#N + [H], 383
C-C: [CH2]CC + N#CC[C]=N, 381
C-C: [CH3] + [CH2]CC(=N)CC#N, 377
C-H: CC[CH]C(=N)CC#N + [H], 376
C-H: CCCC(=N)[CH]C#N + [H], 361
C-C: CCC[C]=N + [CH2]C#N, 336
C-C: [CH2]C + [CH2]C(=N)CC#N, 334